**Isomers of C14H25N3O5S (calculated, gas phase, 298.15 K, ±4 kJ/mol)**

isomer,enthalpy above the lowest of these (kJ/mol)
NC(=O)N1CC[C@H]2CO[C@H](NS(=O)(=O)[C@H]3CCCOCC3)C[C@H]21,21.3
CC(=O)N[C@H]1CC[C@H](C(=O)O)[C@]2(S(C)(=O)=O)NCN(C)C[C@H]2C1,0.0